## Geometry of CP(C)CCc1ccc(N)cc1, C10H16NP (calculated, isolated molecules, Å, at the energy minimum)

Rotational constants (GHz): 1.636, 0.446, 0.412

28
CP(C)CCc1ccc(N)cc1
H 0.560 3.003 -1.770
H -0.533 0.941 2.160
H -2.181 1.977 -3.854
C 0.840 -0.305 -1.017
C -1.144 0.189 1.656
H -0.529 -1.807 -1.694
H -1.965 -0.248 -2.942
C 0.319 1.948 -1.756
C 1.669 -1.241 -0.180
C 1.125 1.060 -1.058
H -1.274 0.479 0.615
H 2.730 -1.045 -0.349
H 1.478 -2.268 -0.494
H 1.640 -0.117 1.679
P -0.385 -1.481 1.772
H 0.386 -0.669 3.965
C -1.096 0.126 -2.415
C -0.280 -0.753 -1.712
H -1.138 -1.569 4.080
C -0.162 -1.539 3.597
H -1.202 3.235 -3.399
H 1.987 -1.832 1.868
C 1.372 -1.115 1.319
H 0.379 -2.443 3.874
N -1.655 2.388 -3.100
H 1.992 1.439 -0.529
C -0.806 1.489 -2.445
H -2.126 0.159 2.128